Calculated enthalpies of homolysis (gas phase, 298.15 K, machine-learned potential, ±0.6 kcal/mol)

CN(C)c1cc2ccc(N)cc2o1

| bond | radicals formed | enthalpy of homolysis (kcal/mol) |
| --- | --- | --- |
| C-N | methyl radical ([CH3]) + C[N]c1cc2ccc(N)cc2o1 | 59.6 |
| N-H | CN(C)c1cc2ccc([NH])cc2o1 + hydrogen atom ([H]) | 86.1 |
| C-H | [CH2]N(C)c1cc2ccc(N)cc2o1 + hydrogen atom ([H]) | 92.0 |
| C-N | CN(C)c1cc2cc[c]cc2o1 + amino radical ([NH2]) | 103.0 |
| C-N | C[N]C + Nc1ccc2c[c]oc2c1 | 105.5 |
| C-H | CN(C)c1cc2[c]cc(N)cc2o1 + hydrogen atom ([H]) | 113.1 |
| C-H | CN(C)c1cc2c[c]c(N)cc2o1 + hydrogen atom ([H]) | 113.5 |
| C-H | CN(C)c1cc2ccc(N)[c]c2o1 + hydrogen atom ([H]) | 115.5 |
| C-H | CN(C)c1[c]c2ccc(N)cc2o1 + hydrogen atom ([H]) | 120.4 |

CC(=O)c1cccc(CCc2ccccc2)c1

| bond | radicals formed | enthalpy of homolysis (kcal/mol) |
| --- | --- | --- |
| C-C | [CH2]c1cccc(C(C)=O)c1 + benzyl radical ([CH2]c1ccccc1) | 67.6 |
| C-C | methyl radical ([CH3]) + O=[C]c1cccc(CCc2ccccc2)c1 | 85.7 |
| C-H | CC(=O)c1cccc(C[CH]c2ccccc2)c1 + hydrogen atom ([H]) | 90.4 |
| C-H | CC(=O)c1cccc([CH]Cc2ccccc2)c1 + hydrogen atom ([H]) | 90.5 |
| C-H | [CH2]C(=O)c1cccc(CCc2ccccc2)c1 + hydrogen atom ([H]) | 96.5 |
| C-C | acetyl radical (C[C]=O) + [c]1cccc(CCc2ccccc2)c1 | 98.9 |
| C-C | [CH2]Cc1cccc(C(C)=O)c1 + phenyl radical ([c]1ccccc1) | 105.0 |
| C-C | CC(=O)c1c[c]ccc1 + [CH2]Cc1ccccc1 | 105.4 |
| C-H | CC(=O)c1[c]c(CCc2ccccc2)ccc1 + hydrogen atom ([H]) | 111.8 |
| C-H | CC(=O)c1cccc(CCc2[c]cccc2)c1 + hydrogen atom ([H]) | 112.4 |
| C-H | CC(=O)c1c[c]cc(CCc2ccccc2)c1 + hydrogen atom ([H]) | 112.5 |
| C-H | CC(=O)c1cccc(CCc2c[c]ccc2)c1 + hydrogen atom ([H]) | 112.5 |
| C-H | CC(=O)c1cc[c]c(CCc2ccccc2)c1 + hydrogen atom ([H]) | 112.6 |
| C-H | CC(=O)c1[c]ccc(CCc2ccccc2)c1 + hydrogen atom ([H]) | 112.9 |
| C-H | CC(=O)c1cccc(CCc2cc[c]cc2)c1 + hydrogen atom ([H]) | 112.9 |